**Calculated bond strengths (gas phase, 298.15 K, ±0.02 eV)**

CCN(C)C=Cc1ccc(Cl)cc1:

bond	radicals formed	bond dissociation enthalpy (eV)
C-C	[CH]=CN(C)CC + Clc1cc[c]cc1	5.169
C-H	CCN(C)C=Cc1c[c]c(Cl)cc1 + [H] (hydrogen atom)	4.941
C-H	CCN(C)C=Cc1[c]cc(Cl)cc1 + [H] (hydrogen atom)	4.840
C-H	CCN(C)C=[C]c1ccc(Cl)cc1 + [H] (hydrogen atom)	4.603
C-H	CCN(C)[C]=Cc1ccc(Cl)cc1 + [H] (hydrogen atom)	4.563
C-H	[CH2]CN(C)C=Cc1ccc(Cl)cc1 + [H] (hydrogen atom)	4.420
C-Cl	CCN(C)C=Cc1cc[c]cc1 + [Cl] (chlorine atom)	4.233
C-N	CC[N]C + [CH]=Cc1ccc(Cl)cc1	4.175
C-H	C[CH]N(C)C=Cc1ccc(Cl)cc1 + [H] (hydrogen atom)	3.968
C-H	[CH2]N(C=Cc1ccc(Cl)cc1)CC + [H] (hydrogen atom)	3.920
C-C	[CH3] (methyl radical) + [CH2]N(C)C=Cc1ccc(Cl)cc1	3.477
C-N	[CH2]C (ethyl radical) + C[N]C=Cc1ccc(Cl)cc1	2.806
C-N	CC[N]C=Cc1ccc(Cl)cc1 + [CH3] (methyl radical)	2.767

CN(C)C=CBr:

bond	radicals formed	bond dissociation enthalpy (eV)
C-H	CN(C)C=[C]Br + [H] (hydrogen atom)	4.769
C-H	CN(C)[C]=CBr + [H] (hydrogen atom)	4.407
C-N	C[N]C + [CH]=CBr	4.069
C-H	[CH2]N(C)C=CBr + [H] (hydrogen atom)	3.963
C-Br	[CH]=CN(C)C + [Br] (bromine atom)	3.488
C-N	[CH3] (methyl radical) + C[N]C=CBr	2.892

CN(C)C=CCF:

bond	radicals formed	bond dissociation enthalpy (eV)
C-H	CN(C)C=[C]CF + [H] (hydrogen atom)	4.833
C-H	CN(C)[C]=CCF + [H] (hydrogen atom)	4.655
C-C	[CH]=CN(C)C + [CH2]F	4.527
C-N	C[N]C + [CH]=CCF	4.226
C-F	[CH2]C=CN(C)C + [F] (fluorine atom)	4.216
C-H	[CH2]N(C)C=CCF + [H] (hydrogen atom)	3.948
C-H	CN(C)C=C[CH]F + [H] (hydrogen atom)	3.671
C-N	[CH3] (methyl radical) + C[N]C=CCF	2.991

CN(C)C=CN(C)CCCO:

bond	radicals formed	bond dissociation enthalpy (eV)
O-H	CN(C)C=CN(C)CCC[O] + [H] (hydrogen atom)	4.607
C-H	CN(C)[C]=CN(C)CCCO + [H] (hydrogen atom)	4.520
C-H	CN(C)C=[C]N(C)CCCO + [H] (hydrogen atom)	4.381
C-H	CN(C)C=CN(C)C[CH]CO + [H] (hydrogen atom)	4.345
C-O	[CH2]CCN(C)C=CN(C)C + [OH] (hydroxyl radical)	4.193
C-H	CN(C)C=CN(C)CC[CH]O + [H] (hydrogen atom)	4.043
C-N	C[N]C + [CH]=CN(C)CCCO	4.036
C-H	CN(C)C=CN(C)[CH]CCO + [H] (hydrogen atom)	3.994
C-H	[CH2]N(C=CN(C)C)CCCO + [H] (hydrogen atom)	3.959
C-N	[CH]=CN(C)C + C[N]CCCO	3.955
C-H	[CH2]N(C)C=CN(C)CCCO + [H] (hydrogen atom)	3.939
C-C	[CH2]CN(C)C=CN(C)C + [CH2]O	3.853
C-C	[CH2]N(C)C=CN(C)C + [CH2]CO	3.561
C-N	C[N]C=CN(C)C + [CH2]CCO	2.706
C-N	[CH3] (methyl radical) + C[N]C=CN(C)CCCO	2.641
C-N	CN(C)C=C[N]CCCO + [CH3] (methyl radical)	2.564

CN(C)C=COC(F)(F)F:

bond	radicals formed	bond dissociation enthalpy (eV)
C-F	CN(C)C=CO[C](F)F + [F] (fluorine atom)	5.571
C-H	CN(C)C=[C]OC(F)(F)F + [H] (hydrogen atom)	4.877
C-O	[CH]=CN(C)C + [O]C(F)(F)F	4.694
C-H	CN(C)[C]=COC(F)(F)F + [H] (hydrogen atom)	4.597
C-N	C[N]C + [CH]=COC(F)(F)F	4.193
C-H	[CH2]N(C)C=COC(F)(F)F + [H] (hydrogen atom)	4.014
C-O	CN(C)C=C[O] + F[C](F)F	2.876
C-N	[CH3] (methyl radical) + C[N]C=COC(F)(F)F	2.871

CN(C)C=CP(C)C:

bond	radicals formed	bond dissociation enthalpy (eV)
C-H	CN(C)[C]=CP(C)C + [H] (hydrogen atom)	4.620
C-H	CN(C)C=[C]P(C)C + [H] (hydrogen atom)	4.455
C-H	[CH2]P(C)C=CN(C)C + [H] (hydrogen atom)	4.218
C-N	C[N]C + [CH]=CP(C)C	4.193
C-H	[CH2]N(C)C=CP(C)C + [H] (hydrogen atom)	3.941
C-P	[CH]=CN(C)C + C[P]C	3.811
C-P	C[P]C=CN(C)C + [CH3] (methyl radical)	3.002
C-N	[CH3] (methyl radical) + C[N]C=CP(C)C	2.954

CN(C)C=CS(C)=O:

bond	radicals formed	bond dissociation enthalpy (eV)
C-H	CN(C)C=[C]S(C)=O + [H] (hydrogen atom)	4.679
C-H	CN(C)[C]=CS(C)=O + [H] (hydrogen atom)	4.668
C-H	[CH2]S(=O)C=CN(C)C + [H] (hydrogen atom)	4.441
C-N	C[N]C + [CH]=CS(C)=O	4.234
C-H	[CH2]N(C)C=CS(C)=O + [H] (hydrogen atom)	3.964
C-N	[CH3] (methyl radical) + C[N]C=CS(C)=O	3.081
C-S	[CH]=CN(C)C + C[S]=O	2.946
C-S	CN(C)C=C[S]=O + [CH3] (methyl radical)	2.131

CN(C)C=C[N+](=O)[O-]:

bond	radicals formed	bond dissociation enthalpy (eV)
C-H	CN(C)C=[C][N+](=O)[O-] + [H] (hydrogen atom)	5.096
C-H	CN(C)[C]=C[N+](=O)[O-] + [H] (hydrogen atom)	4.631
C-N	C[N]C + [CH]=C[N+](=O)[O-]	4.489
C-H	[CH2]N(C)C=C[N+](=O)[O-] + [H] (hydrogen atom)	3.966
C-N	[CH]=CN(C)C + O=[N+][O-]	3.352
C-N	[CH3] (methyl radical) + C[N]C=C[N+](=O)[O-]	3.210